Bond lengths and angles, computed (isolated molecules, atoms numbered as in the SMILES, hydrogens last):

Cc1ccc(/C(=C\[N+](=O)[O-])C2CC2)cc1:

| bond | length (Å) |
| --- | --- |
| C1-C2 | 1.502 |
| C2:C3 | 1.394 |
| C3:C4 | 1.388 |
| C4:C5 | 1.394 |
| C5-C6 | 1.482 |
| C6=C7 | 1.335 |
| C7-N8 | 1.455 |
| N8=O9 | 1.220 |
| N8-O10 | 1.227 |
| C6-C11 | 1.487 |
| C11-C12 | 1.498 |
| C12-C13 | 1.504 |
| C5:C14 | 1.394 |
| C14:C15 | 1.389 |
| C15:C2 | 1.394 |
| C13-C11 | 1.508 |
| C1-H16 | 1.088 |
| C1-H17 | 1.088 |
| C1-H18 | 1.091 |
| C3-H19 | 1.082 |
| C4-H20 | 1.082 |
| C7-H21 | 1.076 |
| C11-H22 | 1.082 |
| C12-H23 | 1.079 |
| C12-H24 | 1.079 |
| C13-H25 | 1.079 |
| C13-H26 | 1.080 |
| C14-H27 | 1.082 |
| C15-H28 | 1.082 |

| angle | value (degrees) |
| --- | --- |
| C1-C2-C3 | 120.8 |
| C1-C2-C15 | 121.0 |
| C3-C2-C15 | 118.2 |
| C2-C3-C4 | 121.1 |
| C3-C4-C5 | 120.5 |
| C4-C5-C6 | 120.6 |
| C4-C5-C14 | 118.8 |
| C6-C5-C14 | 120.5 |
| C5-C6-C7 | 124.8 |
| C5-C6-C11 | 115.3 |
| C7-C6-C11 | 119.8 |
| C6-C7-N8 | 124.0 |
| C7-N8-O9 | 119.6 |
| C7-N8-O10 | 115.3 |

CC(C)c1cccc(C(=O)OCC(=O)O)c1:

| bond | length (Å) |
| --- | --- |
| C1-C2 | 1.527 |
| C2-C3 | 1.528 |
| C2-C4 | 1.511 |
| C4:C5 | 1.394 |
| C5:C6 | 1.392 |
| C6:C7 | 1.387 |
| C7:C8 | 1.395 |
| C8-C9 | 1.482 |
| C9=O10 | 1.205 |
| C9-O11 | 1.354 |
| O11-C12 | 1.411 |
| C12-C13 | 1.511 |
| C13=O14 | 1.197 |
| C13-O15 | 1.346 |
| C8:C16 | 1.392 |
| C16:C4 | 1.393 |
| C1-H17 | 1.089 |
| C1-H18 | 1.090 |
| C1-H19 | 1.090 |
| C2-H20 | 1.093 |
| C3-H21 | 1.090 |
| C3-H22 | 1.090 |
| C3-H23 | 1.089 |
| C5-H24 | 1.083 |
| C6-H25 | 1.081 |
| C7-H26 | 1.079 |
| C12-H27 | 1.088 |
| C12-H28 | 1.087 |
| O15-H29 | 0.965 |
| C16-H30 | 1.082 |

| angle | value (degrees) |
| --- | --- |
| C1-C2-C3 | 110.8 |
| C1-C2-C4 | 111.6 |
| C3-C2-C4 | 111.0 |
| C2-C4-C5 | 121.0 |
| C2-C4-C16 | 120.8 |
| C5-C4-C16 | 118.2 |
| C4-C5-C6 | 121.2 |
| C5-C6-C7 | 120.2 |
| C6-C7-C8 | 119.1 |
| C7-C8-C9 | 122.0 |
| C7-C8-C16 | 120.4 |
| C9-C8-C16 | 117.6 |
| C8-C9-O10 | 125.1 |
| C8-C9-O11 | 112.4 |

C1CCCN(CO[C@H]2C[C@H]3NCCCC[C@H]32)CCC1:

| bond | length (Å) |
| --- | --- |
| C1-C2 | 1.535 |
| C2-C3 | 1.533 |
| C3-C4 | 1.521 |
| C4-N5 | 1.458 |
| N5-C6 | 1.421 |
| C6-O7 | 1.432 |
| O7-C8 | 1.413 |
| C8-C9 | 1.545 |
| C9-C10 | 1.543 |
| C10-N11 | 1.446 |
| N11-C12 | 1.457 |
| C12-C13 | 1.527 |
| C13-C14 | 1.528 |
| C14-C15 | 1.530 |
| C15-C16 | 1.517 |
| N5-C17 | 1.467 |
| C17-C18 | 1.541 |
| C18-C19 | 1.528 |
| C19-C1 | 1.529 |
| C16-C8 | 1.545 |
| C16-C10 | 1.564 |
| C1-H20 | 1.094 |
| C1-H21 | 1.091 |
| C2-H22 | 1.091 |
| C2-H23 | 1.090 |
| C3-H24 | 1.092 |
| C3-H25 | 1.094 |
| C4-H26 | 1.097 |
| C4-H27 | 1.092 |
| C6-H28 | 1.093 |
| C6-H29 | 1.094 |
| C8-H30 | 1.095 |
| C9-H31 | 1.089 |
| C9-H32 | 1.089 |
| C10-H33 | 1.090 |
| N11-H34 | 1.014 |
| C12-H35 | 1.092 |
| C12-H36 | 1.094 |
| C13-H37 | 1.094 |
| C13-H38 | 1.095 |
| C14-H39 | 1.092 |
| C14-H40 | 1.095 |
| C15-H41 | 1.092 |
| C15-H42 | 1.091 |
| C16-H43 | 1.093 |
| C17-H44 | 1.089 |
| C17-H45 | 1.090 |
| C18-H46 | 1.090 |
| C18-H47 | 1.092 |
| C19-H48 | 1.093 |
| C19-H49 | 1.095 |

| angle | value (degrees) |
| --- | --- |
| C2-C1-C19 | 115.1 |
| C1-C2-C3 | 115.2 |
| C2-C3-C4 | 117.6 |
| C3-C4-N5 | 115.2 |
| C4-N5-C6 | 111.9 |
| C4-N5-C17 | 116.1 |
| C6-N5-C17 | 113.0 |
| N5-C6-O7 | 111.5 |
| C6-O7-C8 | 112.5 |
| O7-C8-C9 | 112.1 |
| O7-C8-C16 | 109.2 |
| C9-C8-C16 | 88.6 |
| C8-C9-C10 | 89.2 |
| C9-C10-N11 | 112.4 |